Calculated positions (Å), relaxed molecules. Atoms in the order of the SMILES, hydrogens last

CN(C)[C@H](C=O)Cc1ccc(C#N)cc1

C1: at (3.28, 1.06, 0.08)
N2: at (2.07, 1.59, 0.67)
C3: at (1.67, 2.83, 0.02)
C4: at (0.98, 0.62, 0.73)
C5: at (1.35, -0.34, 1.86)
O6: at (1.50, -1.53, 1.73)
C7: at (0.65, -0.12, -0.57)
C8: at (-0.74, -0.71, -0.54)
C9: at (-0.95, -2.05, -0.20)
C10: at (-2.23, -2.57, -0.15)
C11: at (-3.33, -1.75, -0.44)
C12: at (-4.66, -2.29, -0.39)
N13: at (-5.73, -2.72, -0.36)
C14: at (-3.13, -0.41, -0.78)
C15: at (-1.84, 0.10, -0.83)
H16: at (3.56, 0.12, 0.57)
H17: at (3.19, 0.87, -1.00)
H18: at (4.09, 1.77, 0.23)
H19: at (1.45, 2.70, -1.05)
H20: at (2.49, 3.55, 0.11)
H21: at (0.80, 3.24, 0.52)
H22: at (0.10, 1.16, 1.07)
H23: at (1.50, 0.16, 2.83)
H24: at (1.38, -0.91, -0.74)
H25: at (0.72, 0.59, -1.40)
H26: at (-0.10, -2.67, 0.04)
H27: at (-2.39, -3.61, 0.11)
H28: at (-3.98, 0.21, -1.01)
H29: at (-1.69, 1.13, -1.10)

C=C[C@H](OC(C)=O)[N+](=O)[O-]

C1: at (2.17, -1.14, 0.81)
C2: at (2.04, -0.02, 0.10)
C3: at (0.73, 0.61, -0.22)
O4: at (-0.32, -0.14, 0.28)
C5: at (-1.55, 0.48, 0.26)
C6: at (-2.61, -0.47, 0.71)
O7: at (-1.68, 1.61, -0.09)
N8: at (0.61, 0.71, -1.74)
O9: at (1.39, 1.48, -2.26)
O10: at (-0.21, 0.01, -2.31)
H11: at (1.31, -1.67, 1.18)
H12: at (3.15, -1.54, 1.02)
H13: at (2.90, 0.52, -0.28)
H14: at (0.66, 1.65, 0.10)
H15: at (-2.37, -0.85, 1.70)
H16: at (-3.57, 0.05, 0.72)
H17: at (-2.65, -1.31, 0.03)

COc1ccc(CO/C=C\C(F)F)cc1

C1: at (1.63, -0.57, -4.49)
O2: at (0.62, 0.19, -3.85)
C3: at (0.25, -0.20, -2.60)
C4: at (-0.74, 0.57, -1.99)
C5: at (-1.19, 0.26, -0.72)
C6: at (-0.65, -0.83, -0.03)
C7: at (-1.15, -1.18, 1.34)
O8: at (-1.11, -0.06, 2.24)
C9: at (0.13, 0.41, 2.51)
C10: at (0.35, 1.38, 3.38)
C11: at (-0.73, 2.04, 4.15)
F12: at (-0.49, 1.95, 5.49)
F13: at (-0.77, 3.38, 3.87)
C14: at (0.34, -1.59, -0.64)
C15: at (0.79, -1.29, -1.93)
H16: at (1.32, -1.60, -4.63)
H17: at (1.79, -0.10, -5.45)
H18: at (2.56, -0.54, -3.91)
H19: at (-1.14, 1.42, -2.54)
H20: at (-1.95, 0.86, -0.26)
H21: at (-0.56, -2.00, 1.76)
H22: at (-2.19, -1.47, 1.33)
H23: at (0.94, -0.06, 1.95)
H24: at (1.36, 1.72, 3.55)
H25: at (-1.72, 1.63, 3.95)
H26: at (0.77, -2.43, -0.12)
H27: at (1.56, -1.90, -2.37)

COc1ccc([C@H]2CCC=C[C@H]2Cl)cc1

C1: at (1.20, 4.26, 2.58)
O2: at (1.86, 3.66, 1.48)
C3: at (1.33, 2.49, 1.02)
C4: at (1.99, 1.91, -0.07)
C5: at (1.53, 0.73, -0.60)
C6: at (0.41, 0.08, -0.08)
C7: at (-0.08, -1.20, -0.72)
C8: at (-0.78, -2.17, 0.22)
C9: at (-0.95, -3.52, -0.47)
C10: at (-1.45, -3.38, -1.87)
C11: at (-1.47, -2.22, -2.54)
C12: at (-0.95, -0.95, -1.95)
Cl13: at (-2.36, 0.12, -1.56)
C14: at (-0.24, 0.66, 1.00)
C15: at (0.22, 1.86, 1.56)
H16: at (1.76, 5.16, 2.80)
H17: at (0.18, 4.52, 2.33)
H18: at (1.21, 3.61, 3.45)
H19: at (2.86, 2.41, -0.47)
H20: at (2.06, 0.29, -1.44)
H21: at (0.81, -1.71, -1.12)
H22: at (-0.22, -2.27, 1.14)
H23: at (-1.77, -1.77, 0.47)
H24: at (-1.63, -4.16, 0.10)
H25: at (0.01, -4.05, -0.48)
H26: at (-1.82, -4.27, -2.36)
H27: at (-1.89, -2.17, -3.54)
H28: at (-0.40, -0.38, -2.70)
H29: at (-1.11, 0.20, 1.43)
H30: at (-0.31, 2.28, 2.40)

CC(=O)OC1=C[C@H]1Oc1ccccc1

C1: at (0.29, -3.00, -3.03)
C2: at (-0.26, -3.06, -1.64)
O3: at (-0.50, -4.03, -0.99)
O4: at (-0.48, -1.77, -1.18)
C5: at (-0.94, -1.68, 0.08)
C6: at (-1.33, -2.20, 1.20)
C7: at (-1.31, -0.71, 1.11)
O8: at (-0.30, -0.05, 1.85)
C9: at (0.11, 1.16, 1.37)
C10: at (0.90, 1.93, 2.23)
C11: at (1.37, 3.16, 1.81)
C12: at (1.07, 3.65, 0.54)
C13: at (0.28, 2.88, -0.31)
C14: at (-0.20, 1.63, 0.10)
H15: at (1.25, -2.50, -3.01)
H16: at (-0.37, -2.42, -3.67)
H17: at (0.40, -4.01, -3.41)
H18: at (-1.53, -3.05, 1.83)
H19: at (-2.22, -0.12, 1.07)
H20: at (1.12, 1.54, 3.21)
H21: at (1.98, 3.75, 2.48)
H22: at (1.43, 4.61, 0.22)
H23: at (0.04, 3.24, -1.30)
H24: at (-0.79, 1.04, -0.58)

O=C1C[C@H](CCl)N1

O1: at (-0.25, -2.38, -1.61)
C2: at (-0.21, -1.32, -1.05)
C3: at (0.70, -0.08, -1.09)
C4: at (-0.27, 0.51, -0.04)
C5: at (0.35, 0.80, 1.31)
Cl6: at (-0.93, 1.11, 2.52)
N7: at (-1.01, -0.74, -0.11)
H8: at (1.71, -0.27, -0.75)
H9: at (0.71, 0.43, -2.05)
H10: at (-0.84, 1.38, -0.39)
H11: at (0.98, 1.68, 1.27)
H12: at (0.92, -0.06, 1.66)
H13: at (-1.86, -1.04, 0.34)